Computed deprotonation enthalpies (gas phase, 298.15 K, from a machine-learned potential, ±0.4 kcal/mol)

**CCOCS(C)(=O)=O**

ion formed: atom, deprotonation enthalpy (kcal/mol)
[CH2-]S(=O)(=O)COCC: C, 365.2
CCO[CH-]S(C)(=O)=O: C, 368.9

**CCOC[N+](=O)[O-]**

CCO[CH-][N+](=O)[O-]: C, 357.3